# Isomers (computed, isolated molecules, 298.15 K)

## C6H10F3N3O (±0.2 kcal/mol)

{"isomer": "CC(=O)N(C(F)F)[C@@H]1NCN[C@@H]1F", "relative_enthalpy_kcal_per_mol": 0.7}
{"isomer": "CC(=O)N(C(F)F)[C@@H]1NCN[C@H]1F", "relative_enthalpy_kcal_per_mol": 0.0}

## C17H23BN2O2 (±0.3 kcal/mol)

{"isomer": "OB(O)[C@]12CCCC[C@@]1(NC#Cc1ccncc1)CCCC2", "relative_enthalpy_kcal_per_mol": 3.6}
{"isomer": "OB(O)[C@]12CCCC[C@]1(NC#Cc1ccncc1)CCCC2", "relative_enthalpy_kcal_per_mol": 0.0}

## C9H10O4 (±0.6 kcal/mol)

{"isomer": "C=CCOC(=O)OCc1ccco1", "relative_enthalpy_kcal_per_mol": 31.3}
{"isomer": "COC(=O)C[C@@H](C=O)c1ccco1", "relative_enthalpy_kcal_per_mol": 21.4}
{"isomer": "CC(=O)OC[C@@H](C=O)c1ccco1", "relative_enthalpy_kcal_per_mol": 19.6}
{"isomer": "COC(=O)OCOc1ccccc1", "relative_enthalpy_kcal_per_mol": 7.4}
{"isomer": "COc1ccc(COC(=O)O)cc1", "relative_enthalpy_kcal_per_mol": 0.0}

## C5H11NO2Si (±0.19 kcal/mol)

{"isomer": "C[Si](C)(C)/C=C\\[N+](=O)[O-]", "relative_enthalpy_kcal_per_mol": 0.9}
{"isomer": "C[Si](C)(C)/C=C/[N+](=O)[O-]", "relative_enthalpy_kcal_per_mol": 0.0}

## C6H10N2O3 (±0.2 kcal/mol)

{"isomer": "NC(=O)[C@@H]1C(=O)N[C@@H]1CCO", "relative_enthalpy_kcal_per_mol": 2.9}
{"isomer": "NC(=O)[C@@H]1C(=O)N[C@H]1CCO", "relative_enthalpy_kcal_per_mol": 0.0}

## C15H19NS (±0.7 kcal/mol)

{"isomer": "C#C[C@@]1(SC)CCCc2c(N(C)C)cccc21", "relative_enthalpy_kcal_per_mol": 54.9}
{"isomer": "C=C[C@@H](S/C=C/C1CCC1)c1ccc(N)cc1", "relative_enthalpy_kcal_per_mol": 51.1}
{"isomer": "CN(C)c1cscc1CCCc1ccccc1", "relative_enthalpy_kcal_per_mol": 19.8}
{"isomer": "c1ccc2c(CCC[C@@H]3CCCN3)csc2c1", "relative_enthalpy_kcal_per_mol": 5.6}
{"isomer": "CC(C)(C)CCSc1ccc2cnccc2c1", "relative_enthalpy_kcal_per_mol": 0.0}

## C9H12FO3P (±0.6 kcal/mol)

{"isomer": "COP(OC)OCc1ccc(F)cc1", "relative_enthalpy_kcal_per_mol": 38.4}
{"isomer": "COP(=O)(Cc1ccc(F)cc1)OC", "relative_enthalpy_kcal_per_mol": 3.8}
{"isomer": "CO[P@@](C)(=O)OCc1ccc(F)cc1", "relative_enthalpy_kcal_per_mol": 0.0}

## C10H20O2 (±0.2 kcal/mol)

{"isomer": "CO[C@@H]1CCC[C@H](C(C)(C)C)O1", "relative_enthalpy_kcal_per_mol": 1.0}
{"isomer": "CO[C@@H]1CCC[C@@H](C(C)(C)C)O1", "relative_enthalpy_kcal_per_mol": 0.0}